**Calculated effects of one substituent (gas phase, 298.15 K, ±0.5 kcal/mol)**

**Bond dissociation enthalpy**

substituent: molecule; product; bond dissociation enthalpy (kcal/mol)
- 4-chlorophenyl: NC(Cc1ccc(Cl)cc1)C(=O)O; N[CH]C(=O)O + [CH2]c1ccc(Cl)cc1; 59.0
- cyano: N#CCC(N)C(=O)O; [CH2]C#N + N[CH]C(=O)O; 62.9
- methoxy: COCC(N)C(=O)O; [CH2]OC + N[CH]C(=O)O; 68.3
- tert-butyl: CC(C)(C)CC(N)C(=O)O; [CH2]C(C)(C)C + N[CH]C(=O)O; 68.4
- chloro: NC(CCl)C(=O)O; N[CH]C(=O)O + [CH2]Cl; 68.9
- H: CC(N)C(=O)O (alanine); [CH3] + N[CH]C(=O)O; 70.6
- fluoro: NC(CF)C(=O)O; N[CH]C(=O)O + [CH2]F; 71.8

- silyl: CC(=O)OC(C[SiH3])C(C)C; CC([O])=O + CC(C)[CH]C[SiH3]; 88.8
- phenoxy: CC(=O)OC(COc1ccccc1)C(C)C; CC([O])=O + CC(C)[CH]COc1ccccc1; 90.3
- isopropyl: CC(=O)OC(CC(C)C)C(C)C; CC([O])=O + CC(C)[CH]CC(C)C; 90.3
- H: CC(=O)OC(C)C(C)C; CC([O])=O + C[CH]C(C)C; 90.4
- methyl: CCC(OC(C)=O)C(C)C; CC[CH]C(C)C + CC([O])=O; 90.5
- isopropenyl: C=C(C)CC(OC(C)=O)C(C)C; C=C(C)C[CH]C(C)C + CC([O])=O; 90.7

**Proton affinity**

substituent: molecule; product; proton affinity (kcal/mol)
- cyano: N#Cc1cc(-c2ccc(N)cc2)on1; N#Cc1cc(-c2ccc(N)cc2)o[nH+]1; 206.8
- nitro: Nc1ccc(-c2cc([N+](=O)[O-])no2)cc1; Nc1ccc(-c2cc([N+](=O)[O-])[nH+]o2)cc1; 206.8
- H: Nc1ccc(-c2ccno2)cc1; Nc1ccc(-c2cc[nH+]o2)cc1; 218.7
- vinyl: C=Cc1cc(-c2ccc(N)cc2)on1; C=Cc1cc(-c2ccc(N)cc2)o[nH+]1; 221.8
- silyl: Nc1ccc(-c2cc([SiH3])no2)cc1; Nc1ccc(-c2cc([SiH3])[nH+]o2)cc1; 221.9
- isopropenyl: C=C(C)c1cc(-c2ccc(N)cc2)on1; C=C(C)c1cc(-c2ccc(N)cc2)o[nH+]1; 223.2
- 2-thienyl: Nc1ccc(-c2cc(-c3cccs3)no2)cc1; Nc1ccc(-c2cc(-c3cccs3)[nH+]o2)cc1; 223.7
- dimethylphosphino: CP(C)c1cc(-c2ccc(N)cc2)on1; CP(C)c1cc(-c2ccc(N)cc2)o[nH+]1; 224.4
- phenyl: Nc1ccc(-c2cc(-c3ccccc3)no2)cc1; Nc1ccc(-c2cc(-c3ccccc3)[nH+]o2)cc1; 224.7
- cyclobutyl: Nc1ccc(-c2cc(C3CCC3)no2)cc1; Nc1ccc(-c2cc(C3CCC3)[nH+]o2)cc1; 225.0